# Conformers of CC#C[P@@H]CC(C)C, calculated (isolated molecules, atoms numbered as in the SMILES, hydrogens last, ±0.004 eV)

conformer: shape | ΔE (eV)
- 1: C3-P4-C5-C6 41°; P4-C5-C6-C7 -175° | 0.000
- 2: C3-P4-C5-C6 -76°; P4-C5-C6-C7 -68° | 0.017
- 3: C3-P4-C5-C6 -179°; P4-C5-C6-C7 -63° | 0.026
- 4: C3-P4-C5-C6 -92°; P4-C5-C6-C7 -174° | 0.031
- 5: C3-P4-C5-C6 -92°; P4-C5-C6-C7 60° | 0.056